# Calculated vibrations (isolated molecules, harmonic)

## CO[C@H]1CCC(=O)O1, C5H8O3

Frequencies (harmonic, cm-1): 88, 126, 134, 204, 284, 417, 486, 520, 567, 677, 774, 811, 875, 926, 980, 1010, 1065, 1082, 1152, 1173, 1184, 1190, 1240, 1260, 1315, 1351, 1392, 1406, 1470, 1483, 1498, 1501, 1522, 1861, 3024, 3065, 3086, 3088, 3106, 3150, 3159, 3162
Zero-point energy: 3.587 eV
Entropy at 298.15 K (vibrations below 60 cm^-1 counted as 60): 359.5 J/(mol K)
Rotational constants (GHz): 3.685, 1.692, 1.339

## CS(=O)(=O)[C@H]1C[C@@H](C#N)C(=O)O1, C6H7NO4S

Frequencies (harmonic, cm-1): 42, 50, 82, 139, 171, 188, 218, 248, 268, 305, 354, 415, 486, 489, 517, 543, 599, 639, 720, 770, 812, 817, 958, 976, 989, 990, 1048, 1092, 1109, 1157, 1185, 1208, 1268, 1296, 1326, 1350, 1356, 1380, 1396, 1459, 1463, 1503, 1886, 2309, 3057, 3064, 3083, 3089, 3168, 3169, 3184
Zero-point energy: 3.682 eV
Entropy at 298.15 K (vibrations below 60 cm^-1 counted as 60): 447.3 J/(mol K)
Rotational constants (GHz): 1.700, 0.537, 0.469

## CS(=O)(=O)[C@H]1C[C@H](C(=O)O)OC1=O, C6H8O6S

Frequencies (harmonic, cm-1): 46, 54, 61, 87, 144, 170, 190, 237, 283, 297, 307, 351, 397, 469, 501, 536, 559, 609, 625, 686, 765, 778, 797, 809, 853, 910, 976, 991, 994, 1017, 1057, 1109, 1158, 1179, 1191, 1204, 1235, 1289, 1296, 1334, 1356, 1370, 1382, 1442, 1455, 1468, 1498, 1831, 1858, 3064, 3085, 3101, 3148, 3157, 3168, 3189, 3762
Zero-point energy: 4.147 eV
Entropy at 298.15 K (vibrations below 60 cm^-1 counted as 60): 468.0 J/(mol K)
Rotational constants (GHz): 1.429, 0.472, 0.423